**Calculated reaction enthalpies from bond strengths (isolated molecules, 298.15 K, bond dissociation enthalpies in kJ/mol, from a machine-learned potential, ±2 kJ/mol)**

CC(=O)NC1CCC1 + ClCl -> Cl + CC(=O)NC1(Cl)CCC1; broken H-C in CC(=O)NC1CCC1 398, Cl-Cl in ClCl 242; formed H-Cl in Cl 431, C-Cl in CC(=O)NC1(Cl)CCC1 341; ΔH 640 - 772 = -132 kJ/mol

CC(C)(C)C1CCC1 + C -> CC1CC(C(C)(C)C)C1 + [H][H]; broken C-H in CC(C)(C)C1CCC1 418, C-H in C 438; formed C-C in CC1CC(C(C)(C)C)C1 379, H-H in [H][H] 435; ΔH 856 - 814 = 42 kJ/mol